Enthalpies of isomers (computed, isolated molecules, 298.15 K, machine-learned potential, ±0.3 kcal/mol)

C10H19Br

isomer: ΔH relative to the lowest isomer listed (kcal/mol)
- CC(C)(C)[C@@H]1CCC[C@@H](Br)C1: 0.4
- CC(C)(C)[C@@H]1CCC[C@H](Br)C1: 0.0

C12H14ClN5O6

- CON[C@@H](OC[C@@H](N)O)Oc1nncc2c(Cl)ccc([N+](=O)[O-])c12: 0.8
- CON[C@@H](OC[C@H](N)O)Oc1nncc2c(Cl)ccc([N+](=O)[O-])c12: 0.0